**Conformers (computed, isolated molecules, atoms numbered as in the SMILES, hydrogens last, ±0.4 kJ/mol)**

CCOc1cnc(N(C)Cc2nc[nH]n2)[nH]1:

conformer,shape,energy above the lowest (kJ/mol)
1,C1-C2-O3-C4 180°; C2-O3-C4-C5 -1°; N6-C7-N8-C9 5°; C7-N8-C10-C11 93°; N8-C10-C11-N12 -67°; hydrogen bond N16-H···N12 2.01 Å,0.0
2,C1-C2-O3-C4 179°; C2-O3-C4-C5 1°; N6-C7-N8-C9 30°; C7-N8-C10-C11 -68°; N8-C10-C11-N12 91°; hydrogen bond N16-H···N12 2.13 Å,4.4
3,C1-C2-O3-C4 180°; C2-O3-C4-C5 1°; N6-C7-N8-C9 26°; C7-N8-C10-C11 -65°; N8-C10-C11-N12 -76°; hydrogen bond N16-H···N15 2.28 Å,6.6
4,C1-C2-O3-C4 -79°; C2-O3-C4-C5 -3°; N6-C7-N8-C9 -31°; C7-N8-C10-C11 67°; N8-C10-C11-N12 -91°; hydrogen bond N16-H···N12 2.14 Å,8.5

CCOc1cnc(N)nc1NN:

conformer,shape,energy above the lowest (kJ/mol)
1,C1-C2-O3-C4 -180°; C2-O3-C4-C5 0°; N6-C7-N8-H19 -20°; N9-C10-N11-N12 14°; C10-N11-N12-H22 -82°,0.0
2,C1-C2-O3-C4 -179°; C2-O3-C4-C5 -1°; N6-C7-N8-H19 -20°; N9-C10-N11-N12 -13°; C10-N11-N12-H22 79°,0.3
3,C1-C2-O3-C4 78°; C2-O3-C4-C5 2°; N6-C7-N8-H19 -158°; N9-C10-N11-N12 14°; C10-N11-N12-H22 -82°,5.0
4,C1-C2-O3-C4 -177°; C2-O3-C4-C5 -92°; N6-C7-N8-H19 -161°; N9-C10-N11-N12 -15°; C10-N11-N12-H22 -29°,5.1
5,C1-C2-O3-C4 -77°; C2-O3-C4-C5 -4°; N6-C7-N8-H19 -21°; N9-C10-N11-N12 -13°; C10-N11-N12-H22 -33°,5.3

CCOc1cnc(NC2CCC2)c(NO)c1NO:

conformer,shape,energy above the lowest (kJ/mol)
1,C1-C2-O3-C4 -179°; C2-O3-C4-C5 -1°; N6-C7-N8-C9 -11°; C7-N8-C9-C10 179°; C7-C13-N14-O15 -71°; hydrogen bond N8-H···O15 2.21 Å; hydrogen bond N14-H···O18 2.08 Å,0.0
2,C1-C2-O3-C4 76°; C2-O3-C4-C5 7°; N6-C7-N8-C9 -129°; C7-N8-C9-C10 -122°; C7-C13-N14-O15 -93°; hydrogen bond O15-H···O18 2.03 Å,4.3
3,C1-C2-O3-C4 -74°; C2-O3-C4-C5 -11°; N6-C7-N8-C9 -13°; C7-N8-C9-C10 178°; C7-C13-N14-O15 -75°; hydrogen bond N14-H···O18 2.11 Å,6.3
4,C1-C2-O3-C4 -77°; C2-O3-C4-C5 -6°; N6-C7-N8-C9 11°; C7-N8-C9-C10 177°; C7-C13-N14-O15 58°; hydrogen bond N8-H···O15 2.11 Å; hydrogen bond N14-H···O18 2.30 Å,7.6
5,C1-C2-O3-C4 -174°; C2-O3-C4-C5 -93°; N6-C7-N8-C9 7°; C7-N8-C9-C10 72°; C7-C13-N14-O15 -166°; hydrogen bond N17-H···O15 1.97 Å,10.4